Calculated electron affinities of radicals (gas phase, 298.15 K, ±0.02 eV):

{"radical": "CCc1nc([S])cc(C2CC2)n1", "anion": "CCc1nc([S-])cc(C2CC2)n1", "electron_affinity_ev": 2.998}
{"radical": "CN(C)c1cc(C=O)nc(C([O])=O)n1", "anion": "CN(C)c1cc(C=O)nc(C(=O)[O-])n1", "electron_affinity_ev": 3.684}